Calculated positions (Å), relaxed molecules. Atoms in no particular order

C1: at (-3.012, -0.392, 1.958)
O2: at (1.672, 3.442, -0.973)
C3: at (-0.978, -0.718, -1.403)
H4: at (-1.093, -1.645, -1.967)
H5: at (3.538, 3.954, 0.540)
H6: at (0.941, -1.442, 0.716)
C7: at (2.293, 2.612, -0.328)
H8: at (-2.524, -2.853, -0.241)
C9: at (-2.514, -1.909, 0.285)
H10: at (3.743, 2.350, 1.117)
H11: at (-3.790, -2.403, 2.030)
H12: at (2.156, -1.543, -0.576)
C13: at (1.965, 1.181, -0.293)
C14: at (-3.196, -1.668, 1.509)
H15: at (0.287, 1.523, -1.477)
N16: at (0.433, -0.514, -1.116)
H17: at (2.594, 0.504, 0.267)
C18: at (0.873, 0.766, -0.968)
C19: at (-1.833, -0.816, -0.173)
C20: at (1.089, -1.559, -0.362)
S21: at (-2.016, 0.516, 0.902)
N22: at (3.392, 2.969, 0.411)
H23: at (-1.304, 0.103, -2.042)
H24: at (0.687, -2.523, -0.668)
H25: at (-3.405, 0.062, 2.852)

Bonds of each atom but hydrogen, with their lengths:
C1: C14 1.365, S21 1.712, H25 1.077
O2: C7 1.221
C3: H4 1.091, N16 1.454, C19 1.501, H23 1.090
C7: O2 1.221, C13 1.469, N22 1.372
C9: H8 1.081, C14 1.422, C19 1.367
C13: C7 1.469, H17 1.081, C18 1.349
C14: C1 1.365, C9 1.422, H11 1.079
N16: C3 1.454, C18 1.362, C20 1.446
C18: C13 1.349, H15 1.084, N16 1.362
C19: C3 1.501, C9 1.367, S21 1.721
C20: H6 1.094, H12 1.088, N16 1.446, H24 1.088
S21: C1 1.712, C19 1.721
N22: H5 1.004, C7 1.372, H10 1.002

Double bonds: O2=C7, C13=C18
Aromatic bonds: C1:C14, C1:S21, C9:C14, C9:C19, C19:S21

C18=C13 E: N16 and C7 on opposite sides

SMILES: CN(/C=C/C(N)=O)Cc1cccs1

Atoms in the order of the SMILES: C20, N16, C18, C13, C7, N22, O2, C3, C19, C9, C14, C1, S21

Cl1: at (2.449, -4.047, 2.165)
H2: at (-1.326, 2.942, -2.199)
H3: at (1.000, 2.299, -1.503)
H4: at (-0.119, 0.251, 1.344)
C5: at (1.973, -2.822, 0.952)
H6: at (2.113, -3.279, -0.024)
H7: at (-2.779, 1.298, -0.974)
H8: at (-2.056, 1.820, 0.560)
H9: at (0.439, -1.924, 2.145)
H10: at (-0.107, -3.260, 1.139)
C11: at (-0.567, 0.858, -0.715)
C12: at (-1.872, 1.671, -0.504)
C13: at (0.127, -1.406, 0.097)
C14: at (0.537, -2.379, 1.160)
H15: at (0.536, 2.507, 0.199)
C16: at (-1.163, 2.894, -1.124)
C17: at (-0.165, -0.123, 0.324)
C18: at (0.182, 2.214, -0.791)
H19: at (0.082, -1.782, -0.922)
H20: at (2.661, -1.989, 1.058)
H21: at (-1.361, 3.871, -0.689)
H22: at (-0.580, 0.385, -1.698)

Bonds of each atom but hydrogen, with their lengths:
Cl1: C5 1.788
C5: Cl1 1.788, H6 1.087, C14 1.517, H20 1.086
C11: C12 1.552, C17 1.484, C18 1.551, H22 1.091
C12: H7 1.088, H8 1.090, C11 1.552, C16 1.544
C13: C14 1.498, C17 1.335, H19 1.087
C14: C5 1.517, H9 1.089, H10 1.091, C13 1.498
C16: H2 1.088, C12 1.544, C18 1.543, H21 1.088
C17: H4 1.087, C11 1.484, C13 1.335
C18: H3 1.088, C11 1.551, H15 1.091, C16 1.543

Double bond: C13=C17

C13=C17 E: C14 and C11 on opposite sides

SMILES: ClCC/C=C/C1CCC1

Atoms in the order of the SMILES: Cl1, C5, C14, C13, C17, C11, C12, C16, C18